# Bond dissociation enthalpies of CC(=O)N(C(=O)OC(=O)O)C(=O)C1(O)C(C#N)NCN1C#N, computed (isolated molecules, 298.15 K, from a machine-learned potential, ±0.7 kcal/mol)

{"bond": "C-C", "radicals_formed": "[CH3] (methyl radical) + N#CC1NCN(C#N)C1(O)C(=O)N([C]=O)C(=O)OC(=O)O", "bond_dissociation_enthalpy_kcal_per_mol": 94.4}
{"bond": "C-N", "radicals_formed": "C[C]=O (acetyl radical) + N#CC1NCN(C#N)C1(O)C(=O)[N]C(=O)OC(=O)O", "bond_dissociation_enthalpy_kcal_per_mol": 97.7}
{"bond": "C-N", "radicals_formed": "CC(=O)[N]C(=O)C1(O)C(C#N)NCN1C#N + O=[C]OC(=O)O", "bond_dissociation_enthalpy_kcal_per_mol": 96.9}
{"bond": "C-O", "radicals_formed": "CC(=O)N([C]=O)C(=O)C1(O)C(C#N)NCN1C#N + [O]C(=O)O", "bond_dissociation_enthalpy_kcal_per_mol": 94.1}
{"bond": "C-O", "radicals_formed": "CC(=O)N(C([O])=O)C(=O)C1(O)C(C#N)NCN1C#N + O=[C]O", "bond_dissociation_enthalpy_kcal_per_mol": 97.8}
{"bond": "C-O", "radicals_formed": "CC(=O)N(C(=O)O[C]=O)C(=O)C1(O)C(C#N)NCN1C#N + [OH] (hydroxyl radical)", "bond_dissociation_enthalpy_kcal_per_mol": 116.3}
{"bond": "C-N", "radicals_formed": "CC(=O)[N]C(=O)OC(=O)O + N#CC1NCN(C#N)C1(O)[C]=O", "bond_dissociation_enthalpy_kcal_per_mol": 99.9}
{"bond": "C-C", "radicals_formed": "CC(=O)N([C]=O)C(=O)OC(=O)O + N#CC1NCN(C#N)[C]1O", "bond_dissociation_enthalpy_kcal_per_mol": 89.4}
{"bond": "C-O", "radicals_formed": "CC(=O)N(C(=O)OC(=O)O)C(=O)[C]1C(C#N)NCN1C#N + [OH] (hydroxyl radical)", "bond_dissociation_enthalpy_kcal_per_mol": 87.2}
{"bond": "C-C", "radicals_formed": "CC(=O)N(C(=O)OC(=O)O)C(=O)C1(O)[CH]NCN1C#N + [C]#N", "bond_dissociation_enthalpy_kcal_per_mol": 108.5}
{"bond": "C-N", "radicals_formed": "CC(=O)N(C(=O)OC(=O)O)C(=O)C1(O)[N]CNC1C#N + [C]#N", "bond_dissociation_enthalpy_kcal_per_mol": 106.7}
{"bond": "C-H", "radicals_formed": "[CH2]C(=O)N(C(=O)OC(=O)O)C(=O)C1(O)C(C#N)NCN1C#N + [H] (hydrogen atom)", "bond_dissociation_enthalpy_kcal_per_mol": 98.9}
{"bond": "O-H", "radicals_formed": "CC(=O)N(C(=O)OC([O])=O)C(=O)C1(O)C(C#N)NCN1C#N + [H] (hydrogen atom)", "bond_dissociation_enthalpy_kcal_per_mol": 115.3}
{"bond": "O-H", "radicals_formed": "CC(=O)N(C(=O)OC(=O)O)C(=O)C1([O])C(C#N)NCN1C#N + [H] (hydrogen atom)", "bond_dissociation_enthalpy_kcal_per_mol": 115.6}
{"bond": "C-H", "radicals_formed": "CC(=O)N(C(=O)OC(=O)O)C(=O)C1(O)[C](C#N)NCN1C#N + [H] (hydrogen atom)", "bond_dissociation_enthalpy_kcal_per_mol": 87.9}
{"bond": "N-H", "radicals_formed": "CC(=O)N(C(=O)OC(=O)O)C(=O)C1(O)C(C#N)[N]CN1C#N + [H] (hydrogen atom)", "bond_dissociation_enthalpy_kcal_per_mol": 98.0}
{"bond": "C-H", "radicals_formed": "CC(=O)N(C(=O)OC(=O)O)C(=O)C1(O)C(C#N)N[CH]N1C#N + [H] (hydrogen atom)", "bond_dissociation_enthalpy_kcal_per_mol": 94.7}